## Proton affinities, calculated (gas phase, 298.15 K, machine-learned potential, ±2 kJ/mol)

### CN(C)c1cc2cccc(O)c2[nH]1

ion formed: atom; proton affinity (kJ/mol)
C[NH+](C)c1cc2cccc(O)c2[nH]1: N; 917.9
CN(C)c1cc2cccc([OH2+])c2[nH]1: O; 766.9

### CN(C)c1cc2ccccc2[nH]1

C[NH+](C)c1cc2ccccc2[nH]1: N; 912.4

### CN(C)c1cccc2cc(Br)[nH]c12

C[NH+](C)c1cccc2cc(Br)[nH]c12: N; 926.9